# Bond strengths of NCc1ccc2cccc(CO)c2c1, computed (gas phase, 298.15 K, ±2 kJ/mol)

bond	radicals formed	bond dissociation enthalpy (kJ/mol)
C-H	NCc1ccc2[c]ccc(CO)c2c1 + [H]	473.0
C-H	NCc1[c]c2c(CO)cccc2cc1 + [H]	472.9
C-H	NCc1ccc2c[c]cc(CO)c2c1 + [H]	472.0
C-H	NCc1c[c]c2cccc(CO)c2c1 + [H]	471.8
C-H	NCc1[c]cc2cccc(CO)c2c1 + [H]	471.4
C-H	NCc1ccc2cc[c]c(CO)c2c1 + [H]	471.2
O-H	NCc1ccc2cccc(C[O])c2c1 + [H]	444.0
N-H	[NH]Cc1ccc2cccc(CO)c2c1 + [H]	421.5
C-C	NCc1ccc2ccc[c]c2c1 + [CH2]O	416.5
C-C	[CH2]N + OCc1cccc2cc[c]cc12	400.6
C-H	NCc1ccc2cccc([CH]O)c2c1 + [H]	347.6
C-O	[CH2]c1cccc2ccc(CN)cc12 + [OH]	337.6
C-H	N[CH]c1ccc2cccc(CO)c2c1 + [H]	334.1
C-N	[NH2] + [CH2]c1ccc2cccc(CO)c2c1	303.4